Geometry and vibrations, calculated (isolated molecules, Å, at the energy minimum)

**CO[C@@H]1CCCO[C@@H](NO)N1, C6H14N2O3**

Vibrational wavenumbers, cm⁻¹: 52, 72, 112, 156, 176, 202, 244, 257, 309, 347, 378, 439, 504, 535, 563, 605, 638, 680, 745, 832, 868, 869, 917, 951, 982, 989, 1065, 1076, 1095, 1124, 1134, 1150, 1184, 1193, 1210, 1221, 1270, 1281, 1322, 1344, 1352, 1373, 1385, 1398, 1411, 1425, 1430, 1477, 1478, 1492, 1496, 1503, 1510, 1513, 1523, 2996, 3004, 3043, 3053, 3056, 3072, 3072, 3087, 3116, 3122, 3143, 3449, 3569, 3687
Zero-point energy: 137.7 kcal/mol
Entropy at 298.15 K (vibrations below 60 cm^-1 counted as 60): 431.9 J/(mol K)
Rotational constants (GHz): 1.445, 0.935, 0.636

25
C6H14N2O3
C -2.5438 1.1211 1.4240
H -2.9463 1.1895 2.4299
H 0.7717 1.1064 1.2952
H -0.8017 1.5357 -0.6578
H 2.5203 -1.6425 -1.0013
O 1.7023 -0.2788 0.2122
N -0.3467 0.6524 -0.4768
O 2.7632 2.2373 0.2073
H -2.1012 -0.3677 -0.6002
H -3.3708 1.0369 0.7118
C 0.3700 -1.9972 -0.9541
N 1.4995 2.0165 -0.3993
H -1.3681 -2.4485 0.2387
H -0.1566 -1.9138 -1.9061
C -1.2457 -0.3289 0.0840
H 1.6820 1.7804 -1.3721
O -1.7198 -0.0230 1.3844
C -0.5838 -1.6942 0.1935
H -0.0497 -1.7299 1.1414
H 0.6982 -3.0324 -0.8606
C 1.5986 -1.0661 -0.9726
C 0.8797 0.8777 0.2337
H -1.9836 2.0355 1.2105
H 3.1570 1.3563 0.2871
H 1.5751 -0.4226 -1.8529

**CO[C@@H]1CCCO[C@@H]2NCS[C@@H]12, C8H15NO2S**

Vibrational wavenumbers, cm⁻¹: 44, 96, 111, 152, 217, 221, 245, 265, 307, 337, 353, 382, 432, 467, 529, 539, 562, 618, 695, 815, 823, 841, 863, 926, 938, 969, 996, 1014, 1055, 1070, 1087, 1109, 1139, 1157, 1170, 1173, 1185, 1207, 1216, 1233, 1259, 1267, 1287, 1296, 1329, 1362, 1368, 1373, 1386, 1395, 1404, 1420, 1477, 1482, 1484, 1489, 1504, 1508, 1509, 1518, 2991, 2995, 2997, 3001, 3040, 3042, 3062, 3065, 3078, 3093, 3095, 3111, 3138, 3152, 3502
Zero-point energy: 147.3 kcal/mol
Entropy at 298.15 K (vibrations below 60 cm^-1 counted as 60): 438.9 J/(mol K)
Rotational constants (GHz): 0.964, 0.877, 0.506

27
C8H15NO2S
C -2.1758 0.2336 0.7575
H -1.7233 0.3328 1.7452
H 2.9387 -2.4367 -1.4408
H 0.4615 1.7260 -0.9739
C 2.0615 -1.8009 -1.4998
H 1.8278 -1.5981 -2.5424
C -0.0095 -1.3468 -0.5453
H 1.9920 2.9275 0.3107
H -1.8312 2.1650 -0.1424
O -0.9416 -1.8708 0.3547
C 0.0468 1.2257 -0.0905
C 1.6132 2.4373 1.2125
H -1.7109 0.8250 -1.2614
H -0.4933 -1.0467 -1.4832
H 2.2641 1.5912 1.4486
H -3.2156 0.5539 0.8512
O 0.2682 2.0421 1.0474
C 0.7446 -0.1395 0.0720
H 0.8182 -0.3431 1.1414
C -2.2052 -1.2272 0.3421
H 1.2149 -2.8198 0.0315
H 1.6339 3.1396 2.0409
H -2.8168 -1.8047 1.0318
N 0.9325 -2.4032 -0.8496
C -1.4667 1.1431 -0.2448
H -2.6434 -1.3151 -0.6598
S 2.4155 -0.1900 -0.6535

**CO[C@@H]1CCCO[C@H]2NCS[C@H]21, C8H15NO2S**

Vibrational wavenumbers, cm⁻¹: 54, 90, 110, 159, 173, 203, 242, 266, 307, 358, 365, 397, 439, 493, 502, 536, 592, 683, 724, 782, 815, 847, 877, 912, 934, 959, 986, 1012, 1015, 1053, 1095, 1120, 1136, 1149, 1162, 1172, 1189, 1207, 1213, 1227, 1254, 1261, 1290, 1294, 1321, 1342, 1346, 1387, 1395, 1400, 1408, 1426, 1474, 1480, 1484, 1490, 1501, 1506, 1512, 1515, 2997, 2998, 3011, 3026, 3031, 3031, 3056, 3060, 3077, 3084, 3093, 3099, 3140, 3157, 3518
Zero-point energy: 147.3 kcal/mol
Entropy at 298.15 K (vibrations below 60 cm^-1 counted as 60): 440.2 J/(mol K)
Rotational constants (GHz): 1.023, 0.830, 0.505

27
C8H15NO2S
H 1.5712 -0.3688 -1.6563
H 2.5336 -2.2346 -0.8279
C -0.1303 2.1780 -0.4894
H -0.7808 0.2333 1.1280
C 1.4845 -0.5407 -0.5797
H -3.4078 0.6776 0.7718
O 1.6997 0.6663 0.1116
C -1.0702 1.0341 -0.8536
S 0.3722 -2.3475 1.1019
H -0.8881 0.6839 -1.8741
H -2.7873 -0.3983 2.0450
H -0.2617 -1.7041 -1.1147
H 1.9542 2.6343 -0.2144
H 2.7285 -2.8546 1.3821
C 1.3407 1.8297 -0.6164
N 2.5243 -1.4605 -0.1741
H -4.0423 -0.9707 0.9228
H -0.3311 2.4851 0.5396
H -2.0972 1.4011 -0.8342
H 2.3611 -1.1856 1.8766
H -0.3296 3.0432 -1.1262
C -0.9798 -0.1442 0.1189
C 0.0979 -1.1503 -0.2454
C 2.1689 -1.9573 1.1370
O -2.1915 -0.8862 0.1266
H 1.6111 1.6949 -1.6701
C -3.1504 -0.3580 1.0145

**CO[C@@H]1CCCOCC1, C7H14O2**

Vibrational wavenumbers, cm⁻¹: 94, 110, 158, 189, 216, 268, 315, 365, 391, 435, 491, 522, 579, 797, 832, 887, 907, 914, 922, 1016, 1039, 1053, 1076, 1133, 1144, 1151, 1186, 1193, 1219, 1245, 1266, 1273, 1288, 1328, 1345, 1353, 1393, 1404, 1405, 1412, 1423, 1479, 1481, 1488, 1501, 1506, 1513, 1517, 1522, 2984, 2996, 2997, 3012, 3032, 3035, 3047, 3050, 3078, 3079, 3085, 3093, 3099, 3136
Zero-point energy: 130.8 kcal/mol
Entropy at 298.15 K (vibrations below 60 cm^-1 counted as 60): 388.4 J/(mol K)
Rotational constants (GHz): 2.789, 1.168, 0.912

23
C7H14O2
C -0.0714 -0.5586 1.4002
H 2.5174 -0.1532 0.3794
H 2.8472 -1.8353 -0.0314
H 0.8800 1.5338 0.2275
H 0.4847 0.2228 -2.4884
H 1.5130 -1.8859 1.9633
C -0.7314 0.1301 0.2157
C 1.0756 0.3518 -1.5824
H 0.5532 -2.4668 0.6135
C -2.8070 1.1788 -0.1909
H -2.4192 1.7773 -1.0206
C 2.0553 -1.0913 0.0546
H 0.3445 0.2267 2.0368
C 1.0096 -1.5738 1.0452
O -1.8138 0.8763 0.7592
H 1.9452 0.9693 -1.8342
H -1.1285 -0.6200 -0.4814
H -3.5761 1.7513 0.3197
C 0.2424 1.0531 -0.5164
H -0.3101 1.8550 -1.0086
H -3.2495 0.2651 -0.5997
O 1.4927 -0.9563 -1.2399
H -0.8538 -1.0503 1.9787